Conformers of ClCCOCOCC1CC1, calculated (isolated molecules, atoms numbered as in the SMILES, hydrogens last, machine-learned potential, ±0.4 kJ/mol)

conformer	shape	relative energy (kJ/mol)
1	Cl1-C2-C3-O4 69°; C2-C3-O4-C5 -165°; C3-O4-C5-O6 65°; O4-C5-O6-C7 67°; C5-O6-C7-C8 -175°	0.00
2	Cl1-C2-C3-O4 69°; C2-C3-O4-C5 174°; C3-O4-C5-O6 63°; O4-C5-O6-C7 72°; C5-O6-C7-C8 -83°	2.01
3	Cl1-C2-C3-O4 -68°; C2-C3-O4-C5 173°; C3-O4-C5-O6 65°; O4-C5-O6-C7 69°; C5-O6-C7-C8 -86°	4.95
4	Cl1-C2-C3-O4 69°; C2-C3-O4-C5 -173°; C3-O4-C5-O6 -64°; O4-C5-O6-C7 -67°; C5-O6-C7-C8 178°	6.52
5	Cl1-C2-C3-O4 57°; C2-C3-O4-C5 52°; C3-O4-C5-O6 55°; O4-C5-O6-C7 68°; C5-O6-C7-C8 -179°	8.71